Calculated bond dissociation enthalpies (isolated molecules, 298.15 K, from a machine-learned potential, ±0.02 eV)

O=C(O)COC(=O)CC1CC1:

bond: radicals formed; bond dissociation enthalpy (eV)
- C-O: [CH2]C(=O)O + [O]C(=O)CC1CC1; 3.591
- C-C: O=[C]O + [CH2]OC(=O)CC1CC1; 3.900
- C-H: O=C(O)COC(=O)[CH]C1CC1 + [H]; 3.924
- C-C: O=[C]OCC(=O)O + [CH2]C1CC1; 4.013
- C-H: O=C(O)[CH]OC(=O)CC1CC1 + [H]; 4.022
- C-C: [CH2]C(=O)OCC(=O)O + [CH]1CC1; 4.121
- C-O: [O]CC(=O)O + O=[C]CC1CC1; 4.385
- C-H: O=C(O)COC(=O)C[C]1CC1 + [H]; 4.634
- C-H: O=C(O)COC(=O)CC1[CH]C1 + [H]; 4.723
- C-O: O=[C]COC(=O)CC1CC1 + [OH]; 4.736
- O-H: [O]C(=O)COC(=O)CC1CC1 + [H]; 4.826

O=C(O)COC(=O)CCO:

- C-O: [CH2]C(=O)O + [O]C(=O)CCO; 3.661
- C-C: [CH2]C(=O)OCC(=O)O + [CH2]O; 3.700
- C-C: O=[C]O + [CH2]OC(=O)CCO; 3.895
- C-H: O=C(O)COC(=O)C[CH]O + [H]; 4.145
- C-H: O=C(O)[CH]OC(=O)CCO + [H]; 4.147
- C-O: [CH2]CC(=O)OCC(=O)O + [OH]; 4.168
- C-H: O=C(O)COC(=O)[CH]CO + [H]; 4.173
- C-C: O=[C]OCC(=O)O + [CH2]CO; 4.239
- C-O: [O]CC(=O)O + O=[C]CCO; 4.426
- O-H: [O]CCC(=O)OCC(=O)O + [H]; 4.655
- C-O: O=[C]COC(=O)CCO + [OH]; 4.735
- O-H: [O]C(=O)COC(=O)CCO + [H]; 4.835

O=C(O)COC(=O)CF:

- C-O: [CH2]C(=O)O + [O]C(=O)CF; 3.667
- C-C: O=[C]O + [CH2]OC(=O)CF; 3.903
- C-C: O=[C]OCC(=O)O + [CH2]F; 4.009
- C-H: O=C(O)COC(=O)[CH]F + [H]; 4.076
- C-H: O=C(O)[CH]OC(=O)CF + [H]; 4.186
- C-O: [O]CC(=O)O + O=[C]CF; 4.350
- C-F: [CH2]C(=O)OCC(=O)O + [F]; 4.519
- C-O: O=[C]COC(=O)CF + [OH]; 4.752
- O-H: [O]C(=O)COC(=O)CF + [H]; 4.858